Calculated positions (Å), relaxed molecules. Atoms in the order of the SMILES, hydrogens last

ClCc1ncccc1-c1ccncc1

Cl1: at (-2.40, -2.47, -0.10)
C2: at (-0.81, -2.08, -0.84)
C3: at (-0.77, -0.66, -1.29)
N4: at (-1.32, -0.44, -2.50)
C5: at (-1.31, 0.79, -2.99)
C6: at (-0.73, 1.87, -2.32)
C7: at (-0.15, 1.64, -1.09)
C8: at (-0.17, 0.36, -0.54)
C9: at (0.45, 0.14, 0.79)
C10: at (1.75, 0.58, 1.03)
C11: at (2.30, 0.40, 2.29)
N12: at (1.66, -0.18, 3.31)
C13: at (0.42, -0.60, 3.07)
C14: at (-0.23, -0.47, 1.84)
H15: at (-0.06, -2.31, -0.09)
H16: at (-0.71, -2.74, -1.70)
H17: at (-1.77, 0.93, -3.96)
H18: at (-0.75, 2.86, -2.76)
H19: at (0.30, 2.45, -0.53)
H20: at (2.33, 1.05, 0.25)
H21: at (3.31, 0.74, 2.50)
H22: at (-0.10, -1.06, 3.90)
H23: at (-1.24, -0.82, 1.72)

Cc1ccc([C@H](C#N)C[S@](C)=O)cc1

C1: at (-3.61, -1.39, 0.03)
C2: at (-2.13, -1.11, -0.03)
C3: at (-1.51, -0.80, -1.23)
C4: at (-0.14, -0.57, -1.29)
C5: at (0.63, -0.63, -0.14)
C6: at (2.11, -0.30, -0.19)
C7: at (2.90, -1.36, 0.46)
N8: at (3.52, -2.16, 1.01)
C9: at (2.47, 1.03, 0.47)
S10: at (1.96, 2.46, -0.54)
C11: at (0.28, 2.66, 0.06)
O12: at (1.89, 1.98, -1.94)
C13: at (0.02, -0.94, 1.07)
C14: at (-1.35, -1.17, 1.13)
H15: at (-4.03, -1.07, 0.98)
H16: at (-3.80, -2.46, -0.07)
H17: at (-4.14, -0.88, -0.78)
H18: at (-2.10, -0.74, -2.14)
H19: at (0.33, -0.30, -2.23)
H20: at (2.42, -0.24, -1.24)
H21: at (2.04, 1.13, 1.47)
H22: at (3.56, 1.12, 0.56)
H23: at (-0.31, 1.76, -0.11)
H24: at (-0.13, 3.50, -0.49)
H25: at (0.32, 2.90, 1.12)
H26: at (0.61, -1.01, 1.98)
H27: at (-1.82, -1.41, 2.07)

COC(COc1ccccc1)OC

C1: at (2.34, 3.44, -0.93)
O2: at (1.87, 2.11, -1.03)
C3: at (0.91, 1.81, -0.06)
C4: at (0.73, 0.30, -0.16)
O5: at (-0.29, -0.07, 0.74)
C6: at (-0.60, -1.39, 0.82)
C7: at (0.03, -2.39, 0.07)
C8: at (-0.37, -3.71, 0.24)
C9: at (-1.37, -4.05, 1.13)
C10: at (-1.99, -3.04, 1.88)
C11: at (-1.61, -1.72, 1.72)
O12: at (-0.26, 2.54, -0.21)
C13: at (-1.00, 2.25, -1.39)
H14: at (1.54, 4.16, -1.12)
H15: at (3.12, 3.56, -1.68)
H16: at (2.76, 3.63, 0.06)
H17: at (1.27, 2.08, 0.94)
H18: at (0.46, 0.03, -1.19)
H19: at (1.68, -0.17, 0.09)
H20: at (0.81, -2.15, -0.63)
H21: at (0.12, -4.48, -0.34)
H22: at (-1.68, -5.08, 1.26)
H23: at (-2.78, -3.29, 2.58)
H24: at (-2.07, -0.93, 2.29)
H25: at (-1.74, 3.04, -1.50)
H26: at (-0.36, 2.24, -2.27)
H27: at (-1.52, 1.29, -1.30)

O=CCCCCON=O

O1: at (-1.69, 2.07, 1.18)
C2: at (-2.32, 1.47, 0.35)
C3: at (-1.90, 0.16, -0.26)
C4: at (-0.53, -0.32, 0.17)
C5: at (0.59, 0.53, -0.42)
C6: at (1.97, 0.07, 0.00)
O7: at (2.25, -1.24, -0.52)
N8: at (2.22, -2.20, 0.53)
O9: at (2.41, -3.28, 0.12)
H10: at (-3.29, 1.87, -0.01)
H11: at (-1.97, 0.26, -1.35)
H12: at (-2.68, -0.56, 0.01)
H13: at (-0.40, -1.36, -0.13)
H14: at (-0.46, -0.29, 1.26)
H15: at (0.53, 0.50, -1.52)
H16: at (0.47, 1.56, -0.11)
H17: at (2.74, 0.72, -0.39)
H18: at (2.05, 0.03, 1.09)

C=CO[C@H](/C=C/OC(F)(F)F)[C@H]1CO1

C1: at (1.35, 2.51, 0.33)
C2: at (0.67, 2.21, -0.77)
O3: at (-0.39, 1.37, -0.91)
C4: at (-0.98, 0.85, 0.27)
C5: at (-0.27, -0.35, 0.81)
C6: at (0.77, -0.90, 0.21)
O7: at (1.38, -2.01, 0.77)
C8: at (2.43, -2.50, 0.09)
F9: at (2.11, -2.87, -1.15)
F10: at (2.89, -3.55, 0.74)
F11: at (3.42, -1.61, -0.02)
C12: at (-2.42, 0.57, -0.10)
C13: at (-2.84, -0.74, -0.59)
O14: at (-3.12, -0.33, 0.76)
H15: at (1.13, 2.07, 1.30)
H16: at (2.16, 3.21, 0.26)
H17: at (0.93, 2.63, -1.74)
H18: at (-0.98, 1.64, 1.04)
H19: at (-0.66, -0.78, 1.73)
H20: at (1.21, -0.53, -0.71)
H21: at (-2.98, 1.44, -0.39)
H22: at (-3.71, -0.80, -1.23)
H23: at (-2.11, -1.53, -0.69)

C=C[C@H](CCO)C[C@H](C=C)[N+](=O)[O-]

C1: at (-1.23, 2.16, 0.24)
C2: at (-0.65, 1.36, -0.65)
C3: at (0.44, 0.38, -0.34)
C4: at (1.76, 0.79, -0.99)
C5: at (2.33, 2.08, -0.42)
O6: at (2.59, 1.99, 0.97)
C7: at (0.06, -1.03, -0.80)
C8: at (-1.19, -1.56, -0.09)
C9: at (-0.98, -1.79, 1.37)
C10: at (-1.71, -1.18, 2.30)
N11: at (-1.55, -2.87, -0.75)
O12: at (-2.58, -2.90, -1.41)
O13: at (-0.78, -3.80, -0.60)
H14: at (-2.00, 2.86, -0.05)
H15: at (-0.93, 2.14, 1.28)
H16: at (-0.96, 1.41, -1.69)
H17: at (0.59, 0.36, 0.74)
H18: at (1.62, 0.92, -2.07)
H19: at (2.50, -0.01, -0.86)
H20: at (1.61, 2.89, -0.53)
H21: at (3.23, 2.37, -0.97)
H22: at (3.33, 1.39, 1.10)
H23: at (-0.12, -1.02, -1.88)
H24: at (0.88, -1.72, -0.62)
H25: at (-2.04, -0.91, -0.27)
H26: at (-0.18, -2.47, 1.64)
H27: at (-2.51, -0.50, 2.02)
H28: at (-1.53, -1.34, 3.35)